# Computed conformers of N=C(CF)OCOC(F)(F)F (isolated molecules, atoms numbered as in the SMILES, hydrogens last, ±0.004 eV)

| conformer | shape | relative energy (eV) |
| --- | --- | --- |
| 1 | N1-C2-C3-F4 128°; N1-C2-O5-C6 -11°; C2-O5-C6-O7 73°; O5-C6-O7-C8 86°; C6-O7-C8-F9 -178° | 0.000 |
| 2 | N1-C2-C3-F4 129°; N1-C2-O5-C6 -12°; C2-O5-C6-O7 72°; O5-C6-O7-C8 76°; C6-O7-C8-F9 173° | 0.000 |
| 3 | N1-C2-C3-F4 124°; N1-C2-O5-C6 160°; C2-O5-C6-O7 -67°; O5-C6-O7-C8 -82°; C6-O7-C8-F9 -178° | 0.043 |
| 4 | N1-C2-C3-F4 -126°; N1-C2-O5-C6 13°; C2-O5-C6-O7 -77°; O5-C6-O7-C8 -166°; C6-O7-C8-F9 -179° | 0.068 |